**Conformers, calculated (gas phase, atoms numbered as in the SMILES, hydrogens last, ±0.004 eV)**

BrC/N=C/CCc1ccccc1

conformer	shape	energy above the lowest (eV)
1	Br1-C2-N3-C4 -106°; N3-C4-C5-C6 -94°; C4-C5-C6-C7 -58°; C5-C6-C7-C8 -82°	0.000
2	Br1-C2-N3-C4 -107°; N3-C4-C5-C6 -102°; C4-C5-C6-C7 -59°; C5-C6-C7-C8 -79°	0.002
3	Br1-C2-N3-C4 -109°; N3-C4-C5-C6 2°; C4-C5-C6-C7 -178°; C5-C6-C7-C8 -83°	0.009
4	Br1-C2-N3-C4 -111°; N3-C4-C5-C6 112°; C4-C5-C6-C7 58°; C5-C6-C7-C8 -104°	0.026
5	Br1-C2-N3-C4 109°; N3-C4-C5-C6 -119°; C4-C5-C6-C7 -62°; C5-C6-C7-C8 -75°	0.028

C#CC/C=N\CC(=O)O

conformer	shape	energy above the lowest (eV)
1	C2-C3-C4-N5 -80°; C4-N5-C6-C7 177°; N5-C6-C7-O8 -180°; C6-C7-O9-H16 0°; hydrogen bond O9-H···N5 1.93 Å	0.000
2	C2-C3-C4-N5 97°; C4-N5-C6-C7 -178°; N5-C6-C7-O8 -180°; C6-C7-O9-H16 0°; hydrogen bond O9-H···N5 1.92 Å	0.007
3	C2-C3-C4-N5 139°; C4-N5-C6-C7 73°; N5-C6-C7-O8 -24°; C6-C7-O9-H16 177°	0.036
4	C2-C3-C4-N5 -143°; C4-N5-C6-C7 -90°; N5-C6-C7-O8 -133°; C6-C7-O9-H16 179°	0.106

C#CC/C=N/CC(C)=O

conformer	shape	energy above the lowest (eV)
1	C2-C3-C4-N5 -129°; C4-N5-C6-C7 -127°; N5-C6-C7-C8 -26°	0.000
2	C2-C3-C4-N5 -127°; C4-N5-C6-C7 128°; N5-C6-C7-C8 30°	0.003
3	C2-C3-C4-N5 -129°; C4-N5-C6-C7 125°; N5-C6-C7-C8 31°	0.003
4	C2-C3-C4-N5 -3°; C4-N5-C6-C7 -128°; N5-C6-C7-C8 -30°	0.048